Conformers of COc1coc(OC(C)=O)n1, computed (isolated molecules, atoms numbered as in the SMILES, hydrogens last, machine-learned potential, ±0.4 kJ/mol)

conformer  shape                                                 energy above the lowest (kJ/mol)
1          C1-O2-C3-C4 -170°; O5-C6-O7-C8 87°; C6-O7-C8-C9 178°  0.00
2          C1-O2-C3-C4 2°; O5-C6-O7-C8 -84°; C6-O7-C8-C9 -178°   0.29
3          C1-O2-C3-C4 0°; O5-C6-O7-C8 -179°; C6-O7-C8-C9 -1°    14.07